# Proton affinities of C=CC(C)CCC(N)=O (calculated, isolated molecules, 298.15 K, ±2 kJ/mol)

ion formed: atom; proton affinity (kJ/mol)
C=CC(C)CCC(N)=[OH+]: O; 892.9